**Proton affinities of CP(C)c1cn[nH]n1 (computed, gas phase, 298.15 K, ±1.9 kJ/mol)**

ion formed	atom	proton affinity (kJ/mol)
C[PH+](C)c1cn[nH]n1	P	934.9
CP(C)c1cn[nH][nH+]1	N	858.7
CP(C)c1c[nH+][nH]n1	N	846.4